Calculated heats of reaction (gas phase, 298.15 K, from a machine-learned potential, ±0.8 kcal/mol)

reaction: heat of reaction (kcal/mol); Gibbs energy of reaction (kcal/mol)
CN(C)c1cc(C(F)(F)F)n[nH]1 + chlorine, ClCl ⇌ CN(C)c1[nH]nc(C(F)(F)F)c1Cl + hydrogen chloride, Cl: -23.5; -22.9